Bond strengths, calculated (gas phase, 298.15 K, from a machine-learned potential, ±2 kJ/mol)

**CC=CC=CN**

bond: radicals formed; bond dissociation enthalpy (kJ/mol)
- C-C: [CH3] (methyl radical) + [CH]=CC=CN; 426
- C-C: [CH]=CC + [CH]=CN; 493
- C-N: [CH]=CC=CC + [NH2] (amino radical); 429
- C-H: [CH2]C=CC=CN + [H] (hydrogen atom); 336
- C-H: C[C]=CC=CN + [H] (hydrogen atom); 449
- C-H: CC=[C]C=CN + [H] (hydrogen atom); 415
- C-H: CC=C[C]=CN + [H] (hydrogen atom); 436
- C-H: CC=CC=[C]N + [H] (hydrogen atom); 448
- N-H: CC=CC=C[NH] + [H] (hydrogen atom); 337

**OCc1ccnc(O)n1**

- C-O: [OH] (hydroxyl radical) + [CH2]c1ccnc(O)n1; 357
- C-C: [CH2]O + Oc1n[c]ccn1; 410
- C-O: OCc1ccn[c]n1 + [OH] (hydroxyl radical); 496
- O-H: [O]Cc1ccnc(O)n1 + [H] (hydrogen atom); 446
- C-H: O[CH]c1ccnc(O)n1 + [H] (hydrogen atom); 330
- C-H: OCc1[c]cnc(O)n1 + [H] (hydrogen atom); 486
- C-H: OCc1c[c]nc(O)n1 + [H] (hydrogen atom); 453
- O-H: [O]c1nccc(CO)n1 + [H] (hydrogen atom); 433

**CC(=O)c1cc(Br)[nH]n1**

- C-C: [CH3] (methyl radical) + O=[C]c1cc(Br)[nH]n1; 368
- C-C: C[C]=O (acetyl radical) + Brc1c[c]n[nH]1; 434
- C-Br: CC(=O)c1c[c][nH]n1 + [Br] (bromine atom); 359
- C-H: [CH2]C(=O)c1cc(Br)[nH]n1 + [H] (hydrogen atom); 401
- C-H: CC(=O)c1[c]c(Br)[nH]n1 + [H] (hydrogen atom); 515
- N-H: CC(=O)C1=N[N]C(Br)=C1 + [H] (hydrogen atom); 442

**C=CC=C(C(=O)c1ccc(N)cc1)S(C)=O**

- C-C: [CH]=C (vinyl radical) + [CH]=C(C(=O)c1ccc(N)cc1)S(C)=O; 478
- C-C: C=CC=[C]S(C)=O + Nc1ccc([C]=O)cc1; 390
- C-C: C=CC=C([C]=O)S(C)=O + Nc1cc[c]cc1; 413
- C-N: C=CC=C(C(=O)c1cc[c]cc1)S(C)=O + [NH2] (amino radical); 446
- C-S: C=CC=[C]C(=O)c1ccc(N)cc1 + C[S]=O; 261
- C-S: C=CC=C([S]=O)C(=O)c1ccc(N)cc1 + [CH3] (methyl radical); 216
- C-H: [CH]=CC=C(C(=O)c1ccc(N)cc1)S(C)=O + [H] (hydrogen atom); 471
- C-H: C=[C]C=C(C(=O)c1ccc(N)cc1)S(C)=O + [H] (hydrogen atom); 457
- C-H: C=C[C]=C(C(=O)c1ccc(N)cc1)S(C)=O + [H] (hydrogen atom); 420
- C-H: C=CC=C(C(=O)c1[c]cc(N)cc1)S(C)=O + [H] (hydrogen atom); 472
- C-H: C=CC=C(C(=O)c1c[c]c(N)cc1)S(C)=O + [H] (hydrogen atom); 475
- N-H: C=CC=C(C(=O)c1ccc([NH])cc1)S(C)=O + [H] (hydrogen atom); 389
- C-H: [CH2]S(=O)C(=CC=C)C(=O)c1ccc(N)cc1 + [H] (hydrogen atom); 428